# Calculated bond lengths and angles (isolated molecules, atoms numbered as in the SMILES, hydrogens last)

## C=C[C@@H](C[C@H](C=C)N(C)C)OC(C)=O

bond: length (Å)
C1=C2: 1.331
C2-C3: 1.495
C3-C4: 1.516
C4-C5: 1.529
C5-C6: 1.506
C6=C7: 1.332
C5-N8: 1.468
N8-C9: 1.452
N8-C10: 1.451
C3-O11: 1.448
O11-C12: 1.348
C12-C13: 1.500
C12=O14: 1.203

angle: value (degrees)
C1-C2-C3: 123.1
C2-C3-C4: 112.1
C2-C3-O11: 109.4
C4-C3-O11: 105.9
C3-C4-C5: 113.5
C4-C5-C6: 110.1
C4-C5-N8: 111.0
C6-C5-N8: 114.2
C5-C6-C7: 123.9
C5-N8-C9: 114.4
C5-N8-C10: 111.7
C9-N8-C10: 110.3
C3-O11-C12: 115.9
O11-C12-C13: 110.5

## CC(C)(C)[C@@H]1CC[C@@H](Br)C1=O

bond: length (Å)
C1-C2: 1.529
C2-C3: 1.529
C2-C4: 1.529
C2-C5: 1.542
C5-C6: 1.535
C6-C7: 1.532
C7-C8: 1.518
C8-Br9: 1.926
C8-C10: 1.531
C10=O11: 1.203
C10-C5: 1.530

angle: value (degrees)
C1-C2-C3: 109.4
C1-C2-C4: 109.3
C1-C2-C5: 111.0
C3-C2-C4: 108.6
C3-C2-C5: 109.7
C4-C2-C5: 108.8
C2-C5-C6: 117.0
C2-C5-C10: 115.4
C6-C5-C10: 103.7
C5-C6-C7: 104.3
C6-C7-C8: 102.3
C7-C8-Br9: 114.9
C7-C8-C10: 104.7
Br9-C8-C10: 112.7

## CC(C)(C)[C@@H]1CC[C@H](Br)C1=O

bond: length (Å)
C1-C2: 1.529
C2-C3: 1.529
C2-C4: 1.528
C2-C5: 1.543
C5-C6: 1.535
C6-C7: 1.532
C7-C8: 1.515
C8-Br9: 1.956
C8-C10: 1.528
C10=O11: 1.205
C10-C5: 1.530

angle: value (degrees)
C1-C2-C3: 108.6
C1-C2-C4: 109.4
C1-C2-C5: 109.7
C3-C2-C4: 109.4
C3-C2-C5: 108.6
C4-C2-C5: 111.1
C2-C5-C6: 117.0
C2-C5-C10: 115.4
C6-C5-C10: 104.0
C5-C6-C7: 104.3
C6-C7-C8: 103.7
C7-C8-Br9: 110.6
C7-C8-C10: 104.2
Br9-C8-C10: 106.2